## Deprotonation enthalpies (calculated, gas phase, 298.15 K, from a machine-learned potential, ±0.6 kcal/mol)

### C=CC(O)CC(C=C)OC(F)(F)F

ion formed                  atom  deprotonation enthalpy (kcal/mol)
C=CC([O-])CC(C=C)OC(F)(F)F  O     359.9

### C=CC(O)CC(C=C)c1ccc(C#N)cc1

ion formed                      atom  deprotonation enthalpy (kcal/mol)
C=CC([O-])CC(C=C)c1ccc(C#N)cc1  O     356.7